# Enthalpies of isomers, calculated (isolated molecules, 298.15 K)

## C11H16O2 (±0.2 kcal/mol)

isomer: ΔH relative to the lowest isomer listed (kcal/mol)
C=C(C)[C@H]1CC[C@H](CC(C)=O)C1=O: 0.0
C=C(C)[C@H]1CC[C@@H](CC(C)=O)C1=O: 1.4

## C13H13NO2 (±0.3 kcal/mol)

C=C[C@H](C#N)O/C=C\c1ccc(OC)cc1: 0.0
C=C[C@H](C#N)O/C=C/c1ccc(OC)cc1: 0.2

## C3H4O3 (±0.16 kcal/mol)

CC(=O)/C=[O+]\[O-]: 2.2
CC(=O)/C=[O+]/[O-]: 0.0

## C17H21N3OS (±0.3 kcal/mol)

CC(=O)n1ncnc1C#C[C@]12CCCC[C@H]1[C@H]1CCSC[C@H]12: 6.0
CC(=O)n1ncnc1C#C[C@]12CCCC[C@H]1[C@@H]1CCSC[C@@H]12: 0.0
CC(=O)n1ncnc1C#C[C@]12CCCC[C@@H]1[C@H]1CCSC[C@H]12: 7.2
CC(=O)n1ncnc1C#C[C@]12CCCC[C@H]1[C@H]1CCSC[C@@H]12: 4.4

## C11H13NO2 (±0.2 kcal/mol)

CC(=O)O[C@H]1CC[C@@H]1c1ccncc1: 0.0
CC(=O)O[C@H]1CC[C@H]1c1ccncc1: 0.2

## C13H10O2 (±0.7 kcal/mol)

CC(=O)c1ccc2cccc(C=O)c2c1: 10.2
O=C(O)c1ccccc1-c1ccccc1: 0.0
O=C(Oc1ccccc1)c1ccccc1: 9.8

## C11H20N6O3 (±0.9 kcal/mol)

COC(=O)n1nnnc1N(CCOCN)C1CCCC1: 0.0
N[C@H](O)[C@H]1CN[C@@H]2CNCN(CCc3nnoc3O)[C@H]12: 3.1
CC(C)[C@H]1[C@@H](N)[C@H](NN)OCN1C(=O)Nc1ccno1: 2.1

## C8H14O2S (±0.2 kcal/mol)

CS[C@H]1C[C@@H](C(C)C)C(=O)O1: 0.8
CS[C@H]1C[C@H](C(C)C)C(=O)O1: 0.0